## Isomers, computed (gas phase, 298.15 K, from a machine-learned potential, ±0.2 kcal/mol)

### C8H10O4

isomer: relative enthalpy (kcal/mol)
COC(=O)CC(=O)/C=C\[C@@H]1CO1: 1.1
COC(=O)CC(=O)/C=C/[C@@H]1CO1: 0.0

### C7H13NO4

CC(=O)NC[C@@H](O)[C@H](O)C(C)=O: 0.7
CC(=O)NC[C@@H](O)[C@@H](O)C(C)=O: 0.0

### C12H11FO3S

C=C/C=C(/C(=O)S(C)(=O)=O)c1ccc(F)cc1: 0.0
C=C/C=C(\C(=O)S(C)(=O)=O)c1ccc(F)cc1: 3.4

### C7H10O

C=C(C)/C=C\[C@@H]1CO1: 3.8
C=C(C)/C=C/[C@@H]1CO1: 0.0